Computed proton affinities of COC(=O)C(C)c1cc2c(N)cncc2c(OCN)c1Cl (isolated molecules, 298.15 K, machine-learned potential, ±0.7 kcal/mol)

ion formed,atom,proton affinity (kcal/mol)
COC(=O)C(C)c1cc2c(N)c[nH+]cc2c(OCN)c1Cl,N,237.2
COC(=O)C(C)c1cc2c(N)cncc2c(OC[NH3+])c1Cl,N,224.5
COC(=O)C(C)c1cc2c([NH3+])cncc2c(OCN)c1Cl,N,212.0
COC(=[OH+])C(C)c1cc2c(N)cncc2c(OCN)c1Cl,O,206.4
C[OH+]C(=O)C(C)c1cc2c(N)cncc2c(OCN)c1Cl,O,188.1